Calculated effects of one substituent (gas phase, 298.15 K, ±0.5 kcal/mol)

Bond dissociation enthalpy:

substituent	molecule	product	bond dissociation enthalpy (kcal/mol)
4-aminophenyl	CS(=O)(=O)CC(=O)Cc1ccc(N)cc1	CS(=O)(=O)CC(=O)[CH]c1ccc(N)cc1 + [H]	81.0
mercapto	CS(=O)(=O)CC(=O)CS	CS(=O)(=O)CC(=O)[CH]S + [H]	81.7
acetamido	CC(=O)NCC(=O)CS(C)(=O)=O	CC(=O)N[CH]C(=O)CS(C)(=O)=O + [H]	82.3
methoxy	COCC(=O)CS(C)(=O)=O	CO[CH]C(=O)CS(C)(=O)=O + [H]	82.8
methylthio	CSCC(=O)CS(C)(=O)=O	CS[CH]C(=O)CS(C)(=O)=O + [H]	83.6
phenyl	CS(=O)(=O)CC(=O)Cc1ccccc1	CS(=O)(=O)CC(=O)[CH]c1ccccc1 + [H]	84.0
ethynyl	C#CCC(=O)CS(C)(=O)=O	C#C[CH]C(=O)CS(C)(=O)=O + [H]	84.4
acetoxy	CC(=O)OCC(=O)CS(C)(=O)=O	CC(=O)O[CH]C(=O)CS(C)(=O)=O + [H]	89.2
trifluoromethoxy	CS(=O)(=O)CC(=O)COC(F)(F)F	CS(=O)(=O)CC(=O)[CH]OC(F)(F)F + [H]	89.5
cyano	CS(=O)(=O)CC(=O)CC#N	CS(=O)(=O)CC(=O)[CH]C#N + [H]	90.8
ethyl	CCCC(=O)CS(C)(=O)=O	CC[CH]C(=O)CS(C)(=O)=O + [H]	91.3
bromo	CS(=O)(=O)CC(=O)CBr	CS(=O)(=O)CC(=O)[CH]Br + [H]	91.7
tert-butyl	CC(C)(C)CC(=O)CS(C)(=O)=O	CC(C)(C)[CH]C(=O)CS(C)(=O)=O + [H]	91.9
benzyl	CS(=O)(=O)CC(=O)CCc1ccccc1	CS(=O)(=O)CC(=O)[CH]Cc1ccccc1 + [H]	92.2
2-hydroxyethyl	CS(=O)(=O)CC(=O)CCCO	CS(=O)(=O)CC(=O)[CH]CCO + [H]	93.0
hydroxymethyl	CS(=O)(=O)CC(=O)CCO	CS(=O)(=O)CC(=O)[CH]CO + [H]	93.1
carboxy	CS(=O)(=O)CC(=O)CC(=O)O	CS(=O)(=O)CC(=O)[CH]C(=O)O + [H]	93.6
H	CC(=O)CS(C)(=O)=O	[CH2]C(=O)CS(C)(=O)=O + [H]	96.3
nitro	CS(=O)(=O)CC(=O)C[N+](=O)[O-]	CS(=O)(=O)CC(=O)[CH][N+](=O)[O-] + [H]	97.1
methylsulfonyl	CS(=O)(=O)CC(=O)CS(C)(=O)=O	CS(=O)(=O)[CH]C(=O)CS(C)(=O)=O + [H]	97.8

substituent	molecule	product	bond dissociation enthalpy (kcal/mol)
tert-butyl	CC(C)(C)c1ccc(S)cc1	CC(C)(C)c1[c]cc(S)cc1 + [H]	111.3
methylthio	CSc1ccc(S)cc1	CSc1[c]cc(S)cc1 + [H]	111.6
acetyl	CC(=O)c1ccc(S)cc1	CC(=O)c1[c]cc(S)cc1 + [H]	111.9
methyl	Cc1ccc(S)cc1	Cc1[c]cc(S)cc1 + [H]	112.4
ethyl	CCc1ccc(S)cc1	CCc1[c]cc(S)cc1 + [H]	112.5
methoxy	COc1ccc(S)cc1	COc1[c]cc(S)cc1 + [H]	112.6
H	Sc1ccccc1	Sc1c[c]ccc1 + [H]	112.6
aminomethyl	NCc1ccc(S)cc1	NCc1[c]cc(S)cc1 + [H]	112.7
vinyl	C=Cc1ccc(S)cc1	C=Cc1[c]cc(S)cc1 + [H]	112.9
acetamido	CC(=O)Nc1ccc(S)cc1	CC(=O)Nc1[c]cc(S)cc1 + [H]	113.0
amino	Nc1ccc(S)cc1	Nc1[c]cc(S)cc1 + [H]	113.2
hydroxy	Oc1ccc(S)cc1	Oc1[c]cc(S)cc1 + [H]	113.2
methoxycarbonyl	COC(=O)c1ccc(S)cc1	COC(=O)c1[c]cc(S)cc1 + [H]	113.7
azido	[N-]=[N+]=Nc1ccc(S)cc1	[N-]=[N+]=Nc1[c]cc(S)cc1 + [H]	113.8
ethynyl	C#Cc1ccc(S)cc1	C#Cc1[c]cc(S)cc1 + [H]	113.9
carboxy	O=C(O)c1ccc(S)cc1	O=C(O)c1[c]cc(S)cc1 + [H]	113.9
chloro	Sc1ccc(Cl)cc1	Sc1c[c]c(Cl)cc1 + [H]	114.4
methylsulfonyl	CS(=O)(=O)c1ccc(S)cc1	CS(=O)(=O)c1[c]cc(S)cc1 + [H]	114.5
fluoro	Fc1ccc(S)cc1	Fc1[c]cc(S)cc1 + [H]	115.1
nitro	O=[N+]([O-])c1ccc(S)cc1	O=[N+]([O-])c1[c]cc(S)cc1 + [H]	115.6

Proton affinity:

substituent	molecule	product	proton affinity (kcal/mol)
cyano	N#Cn1ccnn1	N#Cn1cc[nH+]n1	195.9
trifluoromethyl	FC(F)(F)n1ccnn1	FC(F)(F)n1cc[nH+]n1	205.0
trifluoromethoxy	FC(F)(F)On1ccnn1	FC(F)(F)On1cc[nH+]n1	206.3
carboxy	O=C(O)n1ccnn1	O=C(O)n1cc[nH+]n1	206.5
ethynyl	C#Cn1ccnn1	C#Cn1cc[nH+]n1	210.0
carbamoyl	NC(=O)n1ccnn1	NC(=O)n1cc[nH+]n1	210.7
hydroxy	On1ccnn1	On1cc[nH+]n1	212.2
acetamido	CC(=O)Nn1ccnn1	CC(=O)Nn1cc[nH+]n1	216.0
methoxy	COn1ccnn1	COn1cc[nH+]n1	216.8
hydroxymethyl	OCn1ccnn1	OCn1cc[nH+]n1	217.4
2-thienyl	c1csc(-n2ccnn2)c1	c1csc(-n2cc[nH+]n2)c1	218.8
carboxymethyl	O=C(O)Cn1ccnn1	O=C(O)Cn1cc[nH+]n1	218.9
4-chlorophenyl	Clc1ccc(-n2ccnn2)cc1	Clc1ccc(-n2cc[nH+]n2)cc1	219.0
ethyl	CCn1ccnn1	CCn1cc[nH+]n1	221.5
dihydroxyboryl	OB(O)n1ccnn1	OB(O)n1cc[nH+]n1	222.1
isopropyl	CC(C)n1ccnn1	CC(C)n1cc[nH+]n1	223.3
4-methoxyphenyl	COc1ccc(-n2ccnn2)cc1	COc1ccc(-n2cc[nH+]n2)cc1	223.7
tert-butyl	CC(C)(C)n1ccnn1	CC(C)(C)n1cc[nH+]n1	224.6
4-aminophenyl	Nc1ccc(-n2ccnn2)cc1	Nc1ccc(-n2cc[nH+]n2)cc1	226.0
trimethylsilyl	C[Si](C)(C)n1ccnn1	C[Si](C)(C)n1cc[nH+]n1	226.5